Conformers, computed (gas phase, atoms numbered as in the SMILES, hydrogens last, from a machine-learned potential, ±0.004 eV)

CO/C=C\[C@@H](C=O)C(=O)O:

conformer: shape, ΔE (eV)
1: C1-O2-C3-C4 167°; C3-C4-C5-C6 86°; C4-C5-C6-O7 120°; C4-C5-C8-O9 -22°; C5-C8-O10-H18 176°, 0.000
2: C1-O2-C3-C4 173°; C3-C4-C5-C6 83°; C4-C5-C6-O7 121°; C4-C5-C8-O9 -22°; C5-C8-O10-H18 175°, 0.000
3: C1-O2-C3-C4 177°; C3-C4-C5-C6 66°; C4-C5-C6-O7 166°; C4-C5-C8-O9 17°; C5-C8-O10-H18 12°; hydrogen bond O10-H···O7 1.80 Å, 0.018
4: C1-O2-C3-C4 -169°; C3-C4-C5-C6 160°; C4-C5-C6-O7 -5°; C4-C5-C8-O9 -120°; C5-C8-O10-H18 -3°, 0.026
5: C1-O2-C3-C4 -176°; C3-C4-C5-C6 -52°; C4-C5-C6-O7 156°; C4-C5-C8-O9 29°; C5-C8-O10-H18 10°; hydrogen bond O10-H···O7 1.74 Å, 0.050

18
CO/C=C\[C@@H](C=O)C(=O)O conformer 1, 0.000 eV
C 1.7426 -0.9173 -2.5161
O 1.1764 -0.4105 -1.3163
C -0.0920 0.0554 -1.4576
C -0.8564 0.3254 -0.4003
C -0.3733 0.1399 1.0061
C 0.3709 1.4033 1.4276
O 0.0566 2.1029 2.3542
C -1.5016 -0.1225 1.9719
O -2.6527 0.1683 1.7927
O -1.0526 -0.7178 3.0904
H 2.7669 -1.1899 -2.2867
H 1.7352 -0.1561 -3.2973
H 1.1983 -1.7977 -2.8588
H -0.4367 0.2041 -2.4740
H -1.8456 0.7300 -0.5467
H 0.3495 -0.6775 1.0516
H 1.2241 1.6485 0.7740
H -1.8098 -0.7887 3.6854

18
CO/C=C\[C@@H](C=O)C(=O)O conformer 2, 0.000 eV
C -2.7283 -1.6700 -0.0448
O -1.6005 -0.8213 0.1105
C -0.4596 -1.3091 -0.4431
C 0.6534 -0.5788 -0.4965
C 0.7261 0.8093 0.0643
C 0.9955 0.7087 1.5630
O 1.9469 1.1902 2.1190
C 1.8084 1.6361 -0.5828
O 2.7709 1.1978 -1.1511
O 1.5746 2.9502 -0.4257
H -3.5600 -1.1756 0.4449
H -2.5512 -2.6370 0.4275
H -2.9612 -1.8157 -1.1000
H -0.5094 -2.3181 -0.8348
H 1.5505 -1.0031 -0.9188
H -0.2378 1.3115 -0.0440
H 0.2410 0.1152 2.1049
H 2.3407 3.4098 -0.7925

18
CO/C=C\[C@@H](C=O)C(=O)O conformer 3, 0.018 eV
C -0.8671 1.1325 2.7520
O -0.3677 0.5421 1.5600
C -0.7402 1.1857 0.4210
C -0.2999 0.7755 -0.7673
C 0.5985 -0.4140 -0.8976
C -0.1024 -1.7016 -0.4926
O 0.3310 -2.8062 -0.7361
C 1.2709 -0.4802 -2.2736
O 1.3133 0.4672 -3.0057
O 1.8522 -1.6408 -2.5829
H -0.4897 0.5376 3.5762
H -1.9576 1.1183 2.7612
H -0.5133 2.1588 2.8513
H -1.3993 2.0367 0.5412
H -0.5878 1.3084 -1.6586
H 1.4236 -0.3297 -0.1774
H -1.0393 -1.5733 0.0663
H 1.5746 -2.3171 -1.9373

18
CO/C=C\[C@@H](C=O)C(=O)O conformer 4, 0.026 eV
C 2.2912 -1.3743 -1.2396
O 1.1540 -0.8530 -0.5593
C 0.6258 0.2810 -1.1180
C -0.2964 0.9880 -0.4716
C -0.7790 0.6468 0.9071
C -1.4407 1.8289 1.5933
O -1.4833 2.9338 1.1161
C -1.7539 -0.5337 0.9339
O -2.8778 -0.4395 1.3432
O -1.2688 -1.6975 0.4857
H 2.5597 -2.2966 -0.7370
H 2.0499 -1.5811 -2.2820
H 3.1200 -0.6699 -1.1838
H 0.9816 0.5299 -2.1090
H -0.7181 1.8591 -0.9479
H 0.0744 0.3517 1.5305
H -1.8781 1.6098 2.5772
H -0.3606 -1.5834 0.1612

CC[C@@H]1N[C@@H](S)C[C@@H]1C/N=C/c1ncc(N(C)C)cc1C(C)(C)C:

1: C1-C2-C3-N4 -177°; N4-C5-S6-H33 72°; C7-C8-C9-N10 60°; C8-C9-N10-C11 122°; N10-C11-C12-N13 -171°, 0.000
2: C1-C2-C3-N4 -174°; N4-C5-S6-H33 -71°; C7-C8-C9-N10 -51°; C8-C9-N10-C11 -131°; N10-C11-C12-N13 -174°, 0.014
3: C1-C2-C3-N4 -62°; N4-C5-S6-H33 68°; C7-C8-C9-N10 57°; C8-C9-N10-C11 115°; N10-C11-C12-N13 167°, 0.034
4: C1-C2-C3-N4 53°; N4-C5-S6-H33 63°; C7-C8-C9-N10 175°; C8-C9-N10-C11 -122°; N10-C11-C12-N13 153°, 0.070
5: C1-C2-C3-N4 180°; N4-C5-S6-H33 71°; C7-C8-C9-N10 63°; C8-C9-N10-C11 -127°; N10-C11-C12-N13 32°, 0.143